Computed reaction enthalpies from bond strengths (gas phase, 298.15 K, bond dissociation enthalpies in kJ/mol, ±3 kJ/mol)

COC(=O)c1ccc2ccc(N(C)C)cc2n1 + methane (C) → ethane (CC) + CN(C)c1ccc2ccc(C(=O)O)nc2c1; broken C-O in COC(=O)c1ccc2ccc(N(C)C)cc2n1 362.9, C-H in methane (C) 438.0; formed C-C in ethane (CC) 376.5, O-H in CN(C)c1ccc2ccc(C(=O)O)nc2c1 472.1; ΔH 800.9 - 848.6 = -47.7 kJ/mol